**Computed geometry (gas phase, Å, at the energy minimum)**

25
C8H14O2S
C -0.755 -2.790 -0.423
C 0.699 0.404 -0.268
C -0.943 -1.452 -1.173
O -0.332 0.774 0.675
H -2.067 2.330 1.863
C 0.327 -2.106 0.443
O 1.002 2.402 1.474
C -1.179 2.071 2.436
H -0.266 1.161 -2.036
H -1.724 -0.849 -0.712
H -1.406 1.175 3.010
H -1.619 -3.209 0.086
H 1.217 -2.676 0.698
H -0.320 -3.548 -1.072
C -0.040 1.797 1.500
H 1.220 -1.318 -1.378
H 2.944 1.705 -1.767
H -1.098 -1.488 -2.249
H 0.587 2.391 -1.096
C 0.453 -1.032 -0.658
H -0.106 -1.682 1.348
C 0.629 1.364 -1.447
S 2.024 1.184 -2.587
H 1.663 0.510 0.232
H -0.912 2.885 3.100
SMILES: CC(=O)O[C@H](CS)C1CCC1

25
C12H10FNO
H -0.321 0.658 2.584
C 1.610 1.866 0.111
C 0.764 1.882 1.202
C -0.873 -2.326 0.758
C 0.768 -0.540 1.178
N -2.124 -1.744 1.027
C 1.630 -0.516 0.082
C 2.062 0.688 -0.459
H 0.230 0.440 -3.099
C -2.580 -0.797 0.302
F 2.011 3.036 -0.420
C 0.347 0.665 1.733
H -1.289 1.154 -3.660
C -0.634 1.031 -2.800
H -3.566 -0.416 0.547
H -0.157 -1.748 2.693
O -0.719 -3.166 -0.094
C 0.235 -1.857 1.683
H -0.285 2.014 -2.487
H 1.952 -1.448 -0.362
H 0.443 2.825 1.619
H 1.010 -2.621 1.674
C -1.907 -0.181 -0.798
C -1.341 0.377 -1.708
H 2.732 0.725 -1.305
SMILES: CC#C/C=N\C(=O)Cc1ccc(F)cc1